Bond strengths of C#CCN=C(C)OC, calculated (isolated molecules, 298.15 K, ±0.02 eV)

bond: radicals formed; bond dissociation enthalpy (eV)
C-N: C#C[CH2] + COC(C)=[N]; 2.907
C-O: C#CCN=C(C)[O] + [CH3]; 3.177
C-H: C#C[CH]N=C(C)OC + [H]; 3.472
C-C: C#CCN=[C]OC + [CH3]; 4.158
C-H: C#CCN=C([CH2])OC + [H]; 4.164
C-O: C#CCN=[C]C + C[O]; 4.211
C-H: C#CCN=C(C)O[CH2] + [H]; 4.304
C-C: [C]#C + [CH2]N=C(C)OC; 4.863
C-H: [C]#CCN=C(C)OC + [H]; 5.763